Computed conformers of C[C@](N)(c1cc2cc(Cc3cc[nH]c3)ccc2[nH]1)c1nncs1 (gas phase, atoms numbered as in the SMILES, hydrogens last, machine-learned potential, ±0.1 kcal/mol)

{"conformer": "1", "shape": "C1-C2-N3-H27 -43°; C1-C2-C4-C5 -27°; C7-C8-C9-C10 -98°; C8-C9-C10-C11 -171°; C1-C2-C19-N20 -83°", "relative_energy_kcal_per_mol": 0.00}
{"conformer": "2", "shape": "C1-C2-N3-H27 -44°; C1-C2-C4-C5 -27°; C7-C8-C9-C10 -125°; C8-C9-C10-C11 59°; C1-C2-C19-N20 -82°", "relative_energy_kcal_per_mol": 0.20}
{"conformer": "3", "shape": "C1-C2-N3-H27 -45°; C1-C2-C4-C5 -26°; C7-C8-C9-C10 38°; C8-C9-C10-C11 -130°; C1-C2-C19-N20 -79°", "relative_energy_kcal_per_mol": 1.23}
{"conformer": "4", "shape": "C1-C2-N3-H27 165°; C1-C2-C4-C5 -90°; C7-C8-C9-C10 -120°; C8-C9-C10-C11 58°; C1-C2-C19-N20 -142°", "relative_energy_kcal_per_mol": 1.42}
{"conformer": "5", "shape": "C1-C2-N3-H27 64°; C1-C2-C4-C5 -30°; C7-C8-C9-C10 -103°; C8-C9-C10-C11 -164°; C1-C2-C19-N20 -8°", "relative_energy_kcal_per_mol": 1.67}